Conformers of CCSCc1cccs1 (calculated, isolated molecules, atoms numbered as in the SMILES, hydrogens last, from a machine-learned potential, ±0.004 eV)

conformer	shape	energy above the lowest (eV)
1	C1-C2-S3-C4 65°; C2-S3-C4-C5 54°; S3-C4-C5-C6 -123°	0.000
2	C1-C2-S3-C4 178°; C2-S3-C4-C5 -59°; S3-C4-C5-C6 127°	0.023
3	C1-C2-S3-C4 94°; C2-S3-C4-C5 -57°; S3-C4-C5-C6 108°	0.040
4	C1-C2-S3-C4 -90°; C2-S3-C4-C5 61°; S3-C4-C5-C6 66°	0.062
5	C1-C2-S3-C4 69°; C2-S3-C4-C5 168°; S3-C4-C5-C6 115°	0.086